Bond strengths, computed (isolated molecules, 298.15 K, ±2 kJ/mol):

**O=C(CCl)OCCc1ccccc1**

bond: radicals formed, bond dissociation enthalpy (kJ/mol)
C-C: O=[C]OCCc1ccccc1 + [CH2]Cl, 367
C-Cl: [CH2]C(=O)OCCc1ccccc1 + [Cl], 319
C-O: O=[C]CCl + [O]CCc1ccccc1, 413
C-O: [O]C(=O)CCl + [CH2]Cc1ccccc1, 382
C-C: [CH2]OC(=O)CCl + [CH2]c1ccccc1, 328
C-C: [CH2]COC(=O)CCl + [c]1ccccc1, 435
C-H: O=C([CH]Cl)OCCc1ccccc1 + [H], 383
C-H: O=C(CCl)O[CH]Cc1ccccc1 + [H], 414
C-H: O=C(CCl)OC[CH]c1ccccc1 + [H], 375
C-H: O=C(CCl)OCCc1[c]cccc1 + [H], 472
C-H: O=C(CCl)OCCc1c[c]ccc1 + [H], 472
C-H: O=C(CCl)OCCc1cc[c]cc1 + [H], 473

**O=C(CCl)OC[N+](=O)[O-]**

C-C: O=[C]OC[N+](=O)[O-] + [CH2]Cl, 379
C-Cl: [CH2]C(=O)OC[N+](=O)[O-] + [Cl], 316
C-O: O=[C]CCl + [O]C[N+](=O)[O-], 404
C-O: [O]C(=O)CCl + [CH2][N+](=O)[O-], 366
C-H: O=C([CH]Cl)OC[N+](=O)[O-] + [H], 382
C-H: O=C(CCl)O[CH][N+](=O)[O-] + [H], 419
C-N: [CH2]OC(=O)CCl + O=[N+][O-], 245

**O=C(CF)OCC(F)(F)F**

C-C: O=[C]OCC(F)(F)F + [CH2]F, 384
C-F: [CH2]C(=O)OCC(F)(F)F + [F], 435
C-O: O=[C]CF + [O]CC(F)(F)F, 413
C-O: [O]C(=O)CF + [CH2]C(F)(F)F, 373
C-C: [CH2]OC(=O)CF + F[C](F)F, 402
C-F: O=C(CF)OC[C](F)F + [F], 531
C-H: O=C([CH]F)OCC(F)(F)F + [H], 391
C-H: O=C(CF)O[CH]C(F)(F)F + [H], 420

**O=C(CF)OCC1CC1**

C-C: O=[C]OCC1CC1 + [CH2]F, 379
C-F: [CH2]C(=O)OCC1CC1 + [F], 438
C-O: O=[C]CF + [O]CC1CC1, 417
C-O: [O]C(=O)CF + [CH2]C1CC1, 373
C-C: [CH2]OC(=O)CF + [CH]1CC1, 416
C-H: O=C([CH]F)OCC1CC1 + [H], 392
C-H: O=C(CF)O[CH]C1CC1 + [H], 405
C-H: O=C(CF)OC[C]1CC1 + [H], 450
C-H: O=C(CF)OCC1[CH]C1 + [H], 457

**O=C(CF)OCCc1ccccc1**

C-C: O=[C]OCCc1ccccc1 + [CH2]F, 380
C-F: [CH2]C(=O)OCCc1ccccc1 + [F], 437
C-O: O=[C]CF + [O]CCc1ccccc1, 418
C-O: [O]C(=O)CF + [CH2]Cc1ccccc1, 386
C-C: [CH2]OC(=O)CF + [CH2]c1ccccc1, 328
C-C: [CH2]COC(=O)CF + [c]1ccccc1, 435
C-H: O=C([CH]F)OCCc1ccccc1 + [H], 391
C-H: O=C(CF)O[CH]Cc1ccccc1 + [H], 414
C-H: O=C(CF)OC[CH]c1ccccc1 + [H], 377
C-H: O=C(CF)OCCc1[c]cccc1 + [H], 471
C-H: O=C(CF)OCCc1c[c]ccc1 + [H], 471
C-H: O=C(CF)OCCc1cc[c]cc1 + [H], 473

**O=C(CF)OCCl**

C-C: O=[C]OCCl + [CH2]F, 380
C-F: [CH2]C(=O)OCCl + [F], 432
C-O: O=[C]CF + [O]CCl, 398
C-O: [O]C(=O)CF + [CH2]Cl, 365
C-Cl: [CH2]OC(=O)CF + [Cl], 343
C-H: O=C([CH]F)OCCl + [H], 389
C-H: O=C(CF)O[CH]Cl + [H], 412